Enthalpies of homolysis, computed (isolated molecules, 298.15 K, machine-learned potential, ±2 kJ/mol):

**C=CC=CC=Cc1ccncc1**

| bond | radicals formed | enthalpy of homolysis (kJ/mol) |
| --- | --- | --- |
| C-H | C=[C]C=CC=Cc1ccncc1 + hydrogen atom ([H]) | 392.2 |
| C-H | C=CC=C[C]=Cc1ccncc1 + hydrogen atom ([H]) | 410.5 |
| C-H | C=CC=[C]C=Cc1ccncc1 + hydrogen atom ([H]) | 416.6 |
| C-H | C=C[C]=CC=Cc1ccncc1 + hydrogen atom ([H]) | 435.0 |
| C-H | C=CC=CC=[C]c1ccncc1 + hydrogen atom ([H]) | 445.1 |
| C-H | C=CC=CC=Cc1c[c]ncc1 + hydrogen atom ([H]) | 448.8 |
| C-H | [CH]=CC=CC=Cc1ccncc1 + hydrogen atom ([H]) | 468.2 |
| C-H | C=CC=CC=Cc1[c]cncc1 + hydrogen atom ([H]) | 470.6 |
| C-C | vinyl radical ([CH]=C) + [CH]=CC=Cc1ccncc1 | 493.4 |
| C-C | [CH]=CC=CC=C + [c]1ccncc1 | 493.5 |
| C-C | [CH]=CC=C + [CH]=Cc1ccncc1 | 499.3 |

**NCC(CB(O)O)c1ccc(N)cc1**

| bond | radicals formed | enthalpy of homolysis (kJ/mol) |
| --- | --- | --- |
| C-C | [CH2]N + Nc1ccc([CH]CB(O)O)cc1 | 290.1 |
| C-C | NC[CH]c1ccc(N)cc1 + [CH2]B(O)O | 312.6 |
| C-H | NC[C](CB(O)O)c1ccc(N)cc1 + hydrogen atom ([H]) | 354.7 |
| C-N | amino radical ([NH2]) + [CH2]C(CB(O)O)c1ccc(N)cc1 | 365.9 |
| N-H | [NH]c1ccc(C(CN)CB(O)O)cc1 + hydrogen atom ([H]) | 381.6 |
| C-H | N[CH]C(CB(O)O)c1ccc(N)cc1 + hydrogen atom ([H]) | 390.8 |
| C-H | NCC([CH]B(O)O)c1ccc(N)cc1 + hydrogen atom ([H]) | 399.6 |
| C-C | NC[CH]CB(O)O + Nc1cc[c]cc1 | 411.5 |
| N-H | [NH]CC(CB(O)O)c1ccc(N)cc1 + hydrogen atom ([H]) | 413.5 |
| C-B | [CH2]C(CN)c1ccc(N)cc1 + O[B]O | 439.5 |
| C-N | NCC(CB(O)O)c1cc[c]cc1 + amino radical ([NH2]) | 443.6 |
| C-H | NCC(CB(O)O)c1[c]cc(N)cc1 + hydrogen atom ([H]) | 472.6 |
| O-H | NCC(CB([O])O)c1ccc(N)cc1 + hydrogen atom ([H]) | 476.7 |
| C-H | NCC(CB(O)O)c1c[c]c(N)cc1 + hydrogen atom ([H]) | 481.1 |
| B-O | NCC(C[B]O)c1ccc(N)cc1 + hydroxyl radical ([OH]) | 625.4 |

**COC(=O)c1nc(C2CC2)cs1**

| bond | radicals formed | enthalpy of homolysis (kJ/mol) |
| --- | --- | --- |
| C-O | methyl radical ([CH3]) + [O]C(=O)c1nc(C2CC2)cs1 | 372.1 |
| C-H | [CH2]OC(=O)c1nc(C2CC2)cs1 + hydrogen atom ([H]) | 415.5 |
| C-H | COC(=O)c1nc([C]2CC2)cs1 + hydrogen atom ([H]) | 424.3 |
| C-O | methoxy radical (C[O]) + O=[C]c1nc(C2CC2)cs1 | 424.8 |
| C-C | CO[C]=O + [c]1nc(C2CC2)cs1 | 434.3 |
| C-H | COC(=O)c1nc(C2[CH]C2)cs1 + hydrogen atom ([H]) | 455.6 |
| C-C | COC(=O)c1n[c]cs1 + [CH]1CC1 | 491.1 |
| C-H | COC(=O)c1nc(C2CC2)[c]s1 + hydrogen atom ([H]) | 495.8 |

**CC(=O)NC1CCN(C2CC2)C1**

| bond | radicals formed | enthalpy of homolysis (kJ/mol) |
| --- | --- | --- |
| C-C | methyl radical ([CH3]) + O=[C]NC1CCN(C2CC2)C1 | 368.6 |
| C-N | CC(=O)NC1CC[N]C1 + [CH]1CC1 | 374.5 |
| C-H | CC(=O)NC1[CH]N(C2CC2)CC1 + hydrogen atom ([H]) | 378.8 |
| C-H | CC(=O)NC1C[CH]N(C2CC2)C1 + hydrogen atom ([H]) | 383.2 |
| C-H | CC(=O)N[C]1CCN(C2CC2)C1 + hydrogen atom ([H]) | 394.5 |
| C-N | CC([NH])=O + [CH]1CCN(C2CC2)C1 | 398.2 |
| C-N | acetyl radical (C[C]=O) + [NH]C1CCN(C2CC2)C1 | 404.0 |
| C-H | [CH2]C(=O)NC1CCN(C2CC2)C1 + hydrogen atom ([H]) | 411.4 |
| C-H | CC(=O)NC1[CH]CN(C2CC2)C1 + hydrogen atom ([H]) | 412.6 |
| C-H | CC(=O)NC1CCN([C]2CC2)C1 + hydrogen atom ([H]) | 417.4 |
| N-H | CC(=O)[N]C1CCN(C2CC2)C1 + hydrogen atom ([H]) | 451.2 |
| C-H | CC(=O)NC1CCN(C2[CH]C2)C1 + hydrogen atom ([H]) | 458.3 |

**CC(=O)CNC(=O)CC1CC1**

| bond | radicals formed | enthalpy of homolysis (kJ/mol) |
| --- | --- | --- |
| C-C | acetyl radical (C[C]=O) + [CH2]NC(=O)CC1CC1 | 324.9 |
| C-H | CC(=O)[CH]NC(=O)CC1CC1 + hydrogen atom ([H]) | 341.2 |
| C-C | CC(=O)CN[C]=O + [CH2]C1CC1 | 357.1 |
| C-C | methyl radical ([CH3]) + O=[C]CNC(=O)CC1CC1 | 364.9 |
| C-H | CC(=O)CNC(=O)[CH]C1CC1 + hydrogen atom ([H]) | 379.3 |
| C-N | [CH2]C(C)=O + [NH]C(=O)CC1CC1 | 383.1 |
| C-C | [CH2]C(=O)NCC(C)=O + [CH]1CC1 | 396.2 |
| C-H | [CH2]C(=O)CNC(=O)CC1CC1 + hydrogen atom ([H]) | 402.9 |
| C-N | CC(=O)C[NH] + O=[C]CC1CC1 | 408.1 |
| C-H | CC(=O)CNC(=O)C[C]1CC1 + hydrogen atom ([H]) | 441.1 |
| C-H | CC(=O)CNC(=O)CC1[CH]C1 + hydrogen atom ([H]) | 454.6 |
| N-H | CC(=O)C[N]C(=O)CC1CC1 + hydrogen atom ([H]) | 459.0 |

**Fc1ccc(-c2cccc(CCl)c2)cc1**

| bond | radicals formed | enthalpy of homolysis (kJ/mol) |
| --- | --- | --- |
| C-Cl | [CH2]c1cccc(-c2ccc(F)cc2)c1 + chlorine atom ([Cl]) | 300.0 |
| C-H | Fc1ccc(-c2cccc([CH]Cl)c2)cc1 + hydrogen atom ([H]) | 361.4 |
| C-C | Fc1ccc(-c2c[c]ccc2)cc1 + [CH2]Cl | 421.7 |
| C-H | Fc1ccc(-c2c[c]cc(CCl)c2)cc1 + hydrogen atom ([H]) | 472.3 |
| C-H | Fc1c[c]c(-c2cccc(CCl)c2)cc1 + hydrogen atom ([H]) | 472.5 |
| C-H | Fc1ccc(-c2[c]ccc(CCl)c2)cc1 + hydrogen atom ([H]) | 472.5 |
| C-H | Fc1ccc(-c2[c]c(CCl)ccc2)cc1 + hydrogen atom ([H]) | 473.1 |
| C-H | Fc1ccc(-c2cc[c]c(CCl)c2)cc1 + hydrogen atom ([H]) | 474.6 |
| C-H | Fc1[c]cc(-c2cccc(CCl)c2)cc1 + hydrogen atom ([H]) | 481.7 |
| C-C | Fc1cc[c]cc1 + ClCc1c[c]ccc1 | 497.7 |
| C-F | fluorine atom ([F]) + ClCc1cccc(-c2cc[c]cc2)c1 | 529.8 |

**O=C(Cc1ncno1)NC1CCC2CSCCC21**

| bond | radicals formed | enthalpy of homolysis (kJ/mol) |
| --- | --- | --- |
| C-C | O=[C]NC1CCC2CSCCC21 + [CH2]c1ncno1 | 329.6 |
| C-H | O=C([CH]c1ncno1)NC1CCC2CSCCC21 + hydrogen atom ([H]) | 369.9 |
| C-H | O=C(Cc1ncno1)N[C]1CCC2CSCCC12 + hydrogen atom ([H]) | 388.8 |
| C-H | O=C(Cc1ncno1)NC1CCC2CS[CH]CC21 + hydrogen atom ([H]) | 390.9 |
| C-H | O=C(Cc1ncno1)NC1CCC2[CH]SCCC21 + hydrogen atom ([H]) | 391.3 |
| C-H | O=C(Cc1ncno1)NC1CC[C]2CSCCC21 + hydrogen atom ([H]) | 395.0 |
| C-H | O=C(Cc1ncno1)NC1CCC2CSCC[C]21 + hydrogen atom ([H]) | 399.7 |
| C-H | O=C(Cc1ncno1)NC1[CH]CC2CSCCC21 + hydrogen atom ([H]) | 404.8 |
| C-H | O=C(Cc1ncno1)NC1C[CH]C2CSCCC21 + hydrogen atom ([H]) | 408.7 |
| C-N | [NH]C(=O)Cc1ncno1 + [CH]1CCC2CSCCC12 | 411.1 |
| C-H | O=C(Cc1ncno1)NC1CCC2CSC[CH]C21 + hydrogen atom ([H]) | 412.7 |
| C-N | O=[C]Cc1ncno1 + [NH]C1CCC2CSCCC12 | 419.9 |
| N-H | O=C(Cc1ncno1)[N]C1CCC2CSCCC21 + hydrogen atom ([H]) | 457.2 |
| C-C | [CH2]C(=O)NC1CCC2CSCCC21 + [c]1ncno1 | 464.9 |
| C-H | O=C(Cc1n[c]no1)NC1CCC2CSCCC21 + hydrogen atom ([H]) | 498.9 |